Computed positions (Å) and forces (eV/Å, ±0.009), distorted molecules. Atoms in the order of the SMILES, hydrogens last

N#Cc1ccc(-c2cccs2)o1

Energy above the relaxed shape: 0.53 eV

N1: at (4.09, -1.19, -2.35); force (0.03, -0.01, -0.01)
C2: at (3.01, -0.84, -2.12); force (-0.06, 0.02, 0.02)
C3: at (1.69, -0.40, -1.87); force (0.03, 0.00, -0.05)
C4: at (0.70, 0.03, -2.71); force (-0.12, 0.04, -0.04)
C5: at (-0.41, 0.34, -1.87); force (0.32, -0.05, -0.55)
C6: at (-0.02, 0.07, -0.59); force (0.67, 0.06, -2.84)
C7: at (-0.73, 0.20, 0.56); force (1.25, -1.17, 7.16)
C8: at (-0.16, -0.14, 1.92); force (-1.52, 0.79, -2.49)
C9: at (-1.09, 0.08, 2.97); force (0.62, -0.15, -0.73)
C10: at (-2.29, 0.54, 2.51); force (-0.04, 0.05, -0.34)
S11: at (-2.30, 0.72, 0.80); force (-1.11, 0.42, -0.26)
O12: at (1.27, -0.39, -0.58); force (-0.10, -0.01, 0.33)
H13: at (0.77, 0.12, -3.77); force (0.02, 0.00, -0.02)
H14: at (-1.37, 0.71, -2.17); force (-0.01, 0.00, 0.02)
H15: at (0.85, -0.50, 2.06); force (0.03, 0.01, -0.13)
H16: at (-0.89, -0.10, 4.01); force (0.04, -0.02, 0.01)
H17: at (-3.17, 0.79, 3.07); force (-0.04, 0.02, -0.08)

Bond to hydrogen, length, relaxed length, force on H away from its neighbour:
C4–H13 1.07 1.07 0.02
C5–H14 1.07 1.07 0.00
C8–H15 1.08 1.08 0.01
C9–H16 1.07 1.07 0.02
C10–H17 1.07 1.07 0.00

CN(C)[C@@H]1C=C[C@@H]([SiH3])C=C1

Energy above the relaxed shape: 10.90 eV

C1: at (2.41, -2.26, 0.02); force (-13.50, 14.94, 16.04)
N2: at (1.30, -1.40, -0.69); force (0.93, -3.21, -1.50)
C3: at (1.75, -0.53, -1.78); force (12.37, -5.31, 10.21)
C4: at (0.29, -0.84, 0.08); force (-3.15, -6.68, 2.16)
C5: at (-1.06, -0.84, -0.63); force (-1.26, 2.39, -3.92)
C6: at (-1.66, 0.44, -0.82); force (2.65, -2.86, 5.16)
C7: at (-1.50, 1.51, 0.32); force (9.54, 0.56, -12.72)
Si8: at (-2.60, 1.70, 1.42); force (-9.66, 5.06, 4.92)
C9: at (0.00, 1.38, 0.72); force (-8.26, 4.85, -0.92)
C10: at (0.61, 0.32, 0.70); force (7.57, 0.11, 3.25)
H11: at (2.82, -2.68, -0.56); force (10.25, -10.38, -13.73)
H12: at (1.70, -2.85, 0.82); force (2.58, 1.20, -1.96)
H13: at (3.01, -1.25, 0.53); force (-0.64, -3.48, -0.80)
H14: at (1.07, -0.13, -2.14); force (-10.82, 6.41, -6.37)
H15: at (2.46, 0.21, -1.16); force (-1.01, -0.56, -1.97)
H16: at (2.36, -1.16, -2.34); force (0.84, -0.35, -1.65)
H17: at (0.08, -1.56, 1.00); force (0.57, 0.58, -1.59)
H18: at (-1.36, -1.65, -1.48); force (1.21, 1.81, 2.45)
H19: at (-2.43, 0.62, -1.42); force (-3.13, 0.29, -2.65)
H20: at (-1.53, 2.69, -0.52); force (-0.04, -2.88, 2.57)
H21: at (-4.06, 1.89, 0.64); force (1.78, -0.41, 1.12)
H22: at (-2.60, 0.69, 2.28); force (-0.23, -2.93, 2.25)
H23: at (-2.51, 2.95, 2.34); force (0.21, -0.75, -0.84)
H24: at (0.22, 2.30, 1.01); force (2.21, 3.29, 1.95)
H25: at (1.60, 0.57, 1.27); force (-1.01, -1.68, -1.47)

Bond to hydrogen, length, relaxed length, force on H away from its neighbour:
C1–H11 0.83 1.09 20.03
C1–H12 1.22 1.08 -3.36
C1–H13 1.28 1.10 -3.36
C3–H14 0.87 1.09 14.09
C3–H15 1.20 1.10 -1.96
C3–H16 1.04 1.09 1.59
C4–H17 1.19 1.09 -1.69
C5–H18 1.21 1.08 -3.23
C6–H19 0.99 1.08 4.08
C7–H20 1.45 1.10 -3.84
Si8–H21 1.67 1.48 -2.13
Si8–H22 1.33 1.47 3.69
Si8–H23 1.55 1.48 -1.09
C9–H24 0.99 1.09 4.12
C10–H25 1.17 1.08 -1.93

C=C[C@H](C#N)CC1CC1

Energy above the relaxed shape: 6.38 eV

C1: at (-1.47, 0.54, 2.99); force (2.23, 0.62, 0.96)
C2: at (-1.53, 0.23, 1.70); force (4.97, -1.07, 1.93)
C3: at (-0.33, -0.33, 0.88); force (0.14, -1.05, 6.14)
C4: at (0.91, -0.50, 1.83); force (-24.60, 2.25, -21.05)
N5: at (1.66, -0.57, 2.49); force (22.79, -2.07, 19.67)
C6: at (-0.01, 0.45, -0.22); force (-4.05, 7.76, -4.27)
C7: at (0.88, 0.00, -1.20); force (5.92, -1.74, -1.82)
C8: at (0.89, 0.48, -2.67); force (17.05, -12.82, 9.40)
C9: at (0.60, -1.09, -2.20); force (-2.24, 4.00, 0.08)
H10: at (-2.29, 1.00, 3.50); force (-0.37, -0.15, 0.09)
H11: at (-0.47, 0.53, 3.57); force (-1.91, -0.19, -1.11)
H12: at (-2.37, 0.26, 1.19); force (-4.00, 0.31, -2.42)
H13: at (-0.56, -1.26, 0.49); force (-0.56, -2.30, -0.21)
H14: at (-0.96, 0.72, -0.92); force (1.06, -1.07, 1.89)
H15: at (0.15, 1.56, 0.04); force (0.51, -1.62, 0.03)
H16: at (1.93, -0.19, -0.69); force (-1.51, 0.75, -1.35)
H17: at (2.05, 0.41, -3.09); force (-3.48, 0.91, 0.82)
H18: at (0.29, 0.91, -3.06); force (-13.00, 9.45, -8.19)
H19: at (-0.47, -1.26, -2.24); force (0.32, -0.76, -0.38)
H20: at (1.34, -1.76, -2.51); force (0.72, -1.20, -0.21)

Bond to hydrogen, length, relaxed length, force on H away from its neighbour:
C1–H10 1.07 1.08 0.26
C1–H11 1.16 1.08 -2.21
C2–H12 0.98 1.08 4.68
C3–H13 1.03 1.10 2.27
C6–H14 1.21 1.09 -2.16
C6–H15 1.15 1.09 -1.48
C7–H16 1.18 1.09 -2.04
C8–H17 1.24 1.08 -3.60
C8–H18 0.83 1.08 18.04
C9–H19 1.08 1.09 -0.18
C9–H20 1.05 1.08 1.34

CC(C)C[C@](O)(C#N)c1ccc(F)cc1

Energy above the relaxed shape: 7.44 eV

C1: at (-1.03, -0.44, 2.25); force (6.12, -0.84, 1.74)
C2: at (0.25, -0.86, 1.38); force (2.95, 3.37, 11.25)
C3: at (1.20, -1.95, 2.30); force (-21.26, 8.61, 13.51)
C4: at (1.15, 0.33, 1.09); force (3.05, -3.76, -0.47)
C5: at (0.62, 1.33, 0.14); force (1.25, -2.22, -2.43)
O6: at (1.84, 1.81, -0.36); force (0.00, 5.65, -2.16)
C7: at (-0.20, 2.27, 0.79); force (0.96, -0.65, -0.96)
N8: at (-0.96, 2.94, 1.28); force (-2.23, 2.21, 1.59)
C9: at (-0.07, 0.66, -1.09); force (1.18, -0.27, -0.69)
C10: at (0.87, -0.05, -2.08); force (-4.06, 2.38, 3.04)
C11: at (0.32, -0.60, -3.20); force (-5.58, 2.83, 2.61)
C12: at (-1.11, -0.44, -3.38); force (0.92, -0.75, 2.20)
F13: at (-1.73, -1.13, -4.40); force (0.70, 1.09, 1.13)
C14: at (-1.90, 0.13, -2.31); force (-5.29, -3.53, -8.62)
C15: at (-1.48, 0.77, -1.29); force (5.40, 0.92, 3.02)
H16: at (-0.68, 0.25, 3.07); force (-0.34, -1.34, -0.38)
H17: at (-1.51, 0.18, 1.68); force (-3.67, 3.16, -3.33)
H18: at (-1.53, -1.30, 2.52); force (-1.32, -1.41, 0.88)
H19: at (0.00, -1.31, 0.61); force (-2.38, -4.15, -7.29)
H20: at (1.45, -1.56, 3.28); force (0.53, 0.76, -0.37)
H21: at (0.50, -2.71, 2.63); force (0.08, -0.74, -0.66)
H22: at (1.80, -2.17, 1.83); force (18.95, -7.24, -14.32)
H23: at (2.10, -0.26, 0.45); force (-2.35, 2.02, 1.73)
H24: at (1.64, 0.78, 2.01); force (-0.76, -0.35, -0.95)
H25: at (1.61, 2.74, -0.90); force (1.02, -3.43, 1.83)
H26: at (1.87, -0.06, -1.81); force (1.43, -0.17, 0.11)
H27: at (0.80, -1.12, -3.85); force (3.19, -3.02, -3.98)
H28: at (-3.04, 0.08, -2.60); force (2.28, 0.19, 0.85)
H29: at (-2.11, 1.30, -0.65); force (-0.80, 0.69, 1.14)

Bond to hydrogen, length, relaxed length, force on H away from its neighbour:
C1–H16 1.13 1.09 -1.20
C1–H17 0.97 1.09 5.80
C1–H18 1.03 1.09 2.05
C2–H19 0.93 1.09 8.72
C3–H20 1.08 1.09 0.06
C3–H21 1.08 1.10 0.27
C3–H22 0.79 1.09 24.82
C4–H23 1.29 1.08 -3.52
C4–H24 1.14 1.10 -1.24
O6–H25 1.10 0.96 -4.01
C10–H26 1.04 1.08 1.41
C11–H27 0.96 1.08 5.92
C14–H28 1.18 1.07 -2.43
C15–H29 1.04 1.08 1.53

O=CN(COc1ccccc1)CC1CCC1

Energy above the relaxed shape: 0.17 eV

O1: at (-2.64, 1.26, -2.62); force (0.00, 0.00, 0.01)
C2: at (-2.42, 1.20, -1.43); force (0.03, 0.00, -0.01)
N3: at (-1.20, 1.40, -0.85); force (-0.01, -0.01, 0.01)
C4: at (-1.05, 1.19, 0.54); force (-0.02, 0.00, -0.04)
O5: at (-0.64, -0.16, 0.77); force (0.00, 0.01, 0.01)
C6: at (-0.36, -0.51, 2.06); force (-0.06, 0.11, -0.07)
C7: at (0.12, -1.81, 2.24); force (0.02, -0.02, 0.04)
C8: at (0.44, -2.26, 3.50); force (0.00, -0.02, -0.02)
C9: at (0.29, -1.43, 4.61); force (0.02, -0.05, 0.00)
C10: at (-0.19, -0.14, 4.43); force (-0.06, 0.16, 0.04)
C11: at (-0.51, 0.33, 3.16); force (-0.89, 2.43, -0.24)
C12: at (-0.03, 1.65, -1.68); force (0.00, 0.01, -0.02)
C13: at (0.83, 0.43, -1.91); force (0.00, 0.00, 0.03)
C14: at (1.90, 0.49, -3.02); force (0.03, 0.00, 0.02)
C15: at (1.55, -0.97, -3.37); force (-0.01, 0.00, -0.01)
C16: at (0.19, -0.77, -2.65); force (0.02, -0.02, 0.00)
H17: at (-3.20, 0.98, -0.69); force (-0.01, 0.00, 0.01)
H18: at (-2.01, 1.37, 1.04); force (0.02, 0.00, -0.01)
H19: at (-0.30, 1.87, 0.94); force (0.00, 0.00, -0.01)
H20: at (0.23, -2.44, 1.37); force (-0.01, 0.02, 0.01)
H21: at (0.80, -3.27, 3.63); force (0.00, 0.02, 0.00)
H22: at (0.53, -1.78, 5.60); force (-0.01, 0.01, -0.02)
H23: at (-0.31, 0.52, 5.28); force (0.01, -0.02, -0.02)
H24: at (-0.92, 1.44, 3.03); force (0.97, -2.64, 0.32)
H25: at (0.56, 2.45, -1.20); force (0.00, -0.01, 0.01)
H26: at (-0.40, 2.03, -2.63); force (0.00, 0.00, 0.00)
H27: at (1.27, 0.09, -0.97); force (-0.01, 0.00, -0.02)
H28: at (2.92, 0.72, -2.73); force (-0.02, 0.00, -0.01)
H29: at (1.58, 1.17, -3.81); force (0.00, 0.00, -0.01)
H30: at (2.19, -1.67, -2.84); force (0.00, 0.00, 0.00)
H31: at (1.52, -1.24, -4.43); force (0.00, 0.00, 0.01)
H32: at (-0.58, -0.43, -3.34); force (-0.01, 0.01, 0.00)
H33: at (-0.19, -1.59, -2.05); force (0.00, 0.00, 0.00)

Bond to hydrogen, length, relaxed length, force on H away from its neighbour:
C2–H17 1.10 1.10 0.01
C4–H18 1.10 1.10 -0.02
C4–H19 1.09 1.09 0.00
C7–H20 1.08 1.08 -0.02
C8–H21 1.08 1.08 -0.02
C9–H22 1.08 1.08 -0.02
C10–H23 1.08 1.08 -0.03
C11–H24 1.19 1.08 -2.83
C12–H25 1.10 1.10 0.00
C12–H26 1.09 1.09 0.00
C13–H27 1.09 1.09 -0.02
C14–H28 1.09 1.09 -0.02
C14–H29 1.09 1.09 0.01
C15–H30 1.09 1.09 0.00
C15–H31 1.09 1.09 -0.01
C16–H32 1.09 1.09 0.01
C16–H33 1.08 1.08 0.00

CN(/C=C/N)COC(F)(F)F

Energy above the relaxed shape: 0.27 eV

C1: at (-0.37, -1.88, -0.04); force (-0.85, 0.53, 0.86)
N2: at (0.57, -0.75, 0.06); force (-0.81, -1.84, -1.03)
C3: at (0.69, 0.02, -1.08); force (0.69, 1.38, -1.28)
C4: at (0.14, -0.20, -2.28); force (-0.24, -0.45, 1.01)
N5: at (0.45, 0.51, -3.44); force (-1.29, -0.38, -1.24)
C6: at (0.59, -0.07, 1.23); force (-0.80, 0.06, 2.72)
O7: at (-0.71, 0.67, 1.47); force (0.24, -0.60, -0.19)
C8: at (-0.76, 1.41, 2.58); force (0.92, -1.63, -1.36)
F9: at (-1.91, 2.01, 2.60); force (-0.86, 0.60, 0.67)
F10: at (-0.59, 0.66, 3.70); force (-0.22, 0.58, -0.17)
F11: at (0.22, 2.31, 2.55); force (0.36, 0.75, 0.69)
H12: at (-0.38, -2.46, 0.91); force (0.15, 0.54, -0.67)
H13: at (-0.09, -2.54, -0.85); force (0.22, -0.05, -0.16)
H14: at (-1.42, -1.52, -0.23); force (1.00, -0.30, 0.19)
H15: at (1.38, 0.88, -0.97); force (-0.41, -0.55, -0.01)
H16: at (-0.58, -1.00, -2.43); force (0.12, 0.03, -0.02)
H17: at (-0.40, 0.75, -3.97); force (0.83, -0.17, 0.42)
H18: at (0.99, 1.33, -3.29); force (0.56, 0.85, 0.24)
H19: at (1.37, 0.67, 1.31); force (0.43, 0.34, -0.30)
H20: at (0.68, -0.77, 2.08); force (-0.06, 0.33, -0.37)

Bond to hydrogen, length, relaxed length, force on H away from its neighbour:
C1–H12 1.11 1.08 -0.85
C1–H13 1.08 1.09 0.21
C1–H14 1.13 1.09 -1.06
C3–H15 1.11 1.09 -0.68
C4–H16 1.09 1.08 -0.10
N5–H17 1.03 1.01 -0.94
N5–H18 0.99 1.00 1.04
C6–H19 1.08 1.09 0.52
C6–H20 1.10 1.09 -0.50

COC[C@H](O)[C@H](O)C1CC1

Energy above the relaxed shape: 0.62 eV

C1: at (2.45, 1.52, 0.11); force (0.02, -0.01, -0.03)
O2: at (1.41, 0.73, 0.66); force (-0.02, 0.00, 0.00)
C3: at (0.17, 1.42, 0.64); force (0.03, 0.03, -0.02)
C4: at (-0.90, 0.55, 1.28); force (-0.01, 0.03, 0.00)
O5: at (-0.68, 0.41, 2.67); force (-0.03, 0.00, -0.06)
C6: at (-1.04, -0.83, 0.63); force (-0.10, -0.36, -0.06)
O7: at (0.09, -1.63, 0.94); force (0.00, 0.01, -0.01)
C8: at (-1.33, -0.75, -0.85); force (-0.25, -0.62, -1.24)
C9: at (-1.21, -1.99, -1.80); force (6.98, 1.64, 7.59)
C10: at (-0.22, -0.77, -1.86); force (-1.29, -0.60, -0.35)
H11: at (2.24, 1.77, -0.93); force (0.00, 0.00, 0.01)
H12: at (3.37, 0.94, 0.17); force (-0.01, 0.01, 0.00)
H13: at (2.57, 2.44, 0.68); force (0.00, 0.01, 0.01)
H14: at (0.26, 2.35, 1.22); force (-0.01, -0.01, -0.01)
H15: at (-0.10, 1.66, -0.39); force (0.00, -0.01, 0.01)
H16: at (-1.84, 1.08, 1.17); force (0.00, 0.00, -0.01)
H17: at (-0.08, -0.34, 2.77); force (0.03, -0.03, 0.01)
H18: at (-1.88, -1.33, 1.13); force (0.02, 0.02, 0.01)
H19: at (0.87, -1.10, 0.71); force (-0.01, -0.02, 0.00)
H20: at (-2.19, -0.14, -1.09); force (0.07, 0.20, 0.07)
H21: at (-1.84, -2.17, -2.48); force (-4.36, -1.10, -4.73)
H22: at (-0.69, -2.83, -1.22); force (-1.10, 0.91, -1.21)
H23: at (-0.34, -0.16, -2.74); force (0.07, 0.20, 0.08)
H24: at (0.79, -0.86, -1.50); force (-0.03, -0.31, -0.07)

Bond to hydrogen, length, relaxed length, force on H away from its neighbour:
C1–H11 1.09 1.09 -0.01
C1–H12 1.09 1.09 -0.01
C1–H13 1.09 1.09 0.01
C3–H14 1.10 1.10 -0.01
C3–H15 1.09 1.09 -0.01
C4–H16 1.08 1.08 0.00
O5–H17 0.97 0.97 0.04
C6–H18 1.10 1.10 -0.02
O7–H19 0.97 0.97 -0.02
C8–H20 1.08 1.08 0.04
C9–H21 0.94 1.07 6.52
C9–H22 1.15 1.09 -1.78
C10–H23 1.08 1.08 0.04
C10–H24 1.08 1.08 -0.03